Bond dissociation enthalpy by substituent, computed (gas phase, 298.15 K, from a machine-learned potential, ±0.5 kcal/mol)

| substituent | molecule | product | bond dissociation enthalpy (kcal/mol) |
| --- | --- | --- | --- |
| benzyl | OCCCc1cccc(Cc2ccccc2)c1 | OCCCc1[c]ccc(Cc2ccccc2)c1 + [H] | 110.9 |
| H | OCCCc1ccccc1 | OCCCc1[c]cccc1 + [H] | 112.1 |
| formyl | O=Cc1cccc(CCCO)c1 | O=Cc1cc[c]c(CCCO)c1 + [H] | 112.5 |
| hydroxymethyl | OCCCc1cccc(CO)c1 | OCCCc1[c]ccc(CO)c1 + [H] | 112.6 |
| chloro | OCCCc1cccc(Cl)c1 | OCCCc1[c]ccc(Cl)c1 + [H] | 113.1 |

| substituent | molecule | product | bond dissociation enthalpy (kcal/mol) |
| --- | --- | --- | --- |
| cyclopropyl | C#Cc1ccc2cc(C3CC3)oc2c1 | C#Cc1c[c]c2cc(C3CC3)oc2c1 + [H] | 113.6 |
| bromo | C#Cc1ccc2cc(Br)oc2c1 | C#Cc1c[c]c2cc(Br)oc2c1 + [H] | 113.9 |
| acetyl | C#Cc1ccc2cc(C(C)=O)oc2c1 | C#Cc1c[c]c2cc(C(C)=O)oc2c1 + [H] | 114.0 |
| carboxy | C#Cc1ccc2cc(C(=O)O)oc2c1 | C#Cc1c[c]c2cc(C(=O)O)oc2c1 + [H] | 114.0 |
| trifluoromethyl | C#Cc1ccc2cc(C(F)(F)F)oc2c1 | C#Cc1c[c]c2cc(C(F)(F)F)oc2c1 + [H] | 114.1 |